Enthalpies of isomers of C8H8OS (computed, gas phase, 298.15 K, ±0.8 kJ/mol):

isomer,enthalpy above the lowest of these (kJ/mol)
O=CC/C=C\c1cccs1,6
O=CC/C=C/c1cccs1,0